Calculated heats of reaction (isolated molecules, 298.15 K, machine-learned potential, ±0.4 kcal/mol)

reaction	heat of reaction (kcal/mol)	ΔG (kcal/mol)
OCC=CP → O=CC=CP + hydrogen, [H][H]	13.9	5.5
O=CCC(O)P → O=CC=CP + water, O	7.0	-4.7
OC(O)C=CP → O=CC=CP + water, O	3.5	-7.4
C=CP + acetaldehyde, CC=O → O=CC=CP + methane, C	-6.9	-4.9